Reaction energies (computed, gas phase, 298.15 K, ±0.8 kcal/mol)

| reaction | reaction enthalpy (kcal/mol) | Gibbs energy of reaction (kcal/mol) |
| --- | --- | --- |
| C#Cc1ccnc2cc(C=NO)ccc12 + chlorine (ClCl) ⇌ C#Cc1cc(Cl)nc2cc(C=NO)ccc12 + hydrogen chloride (Cl) | -30.9 | -30.4 |
| CC(=O)OCC(C)c1ccccc1 + chlorine (ClCl) ⇌ CC(=O)OC(Cl)C(C)c1ccccc1 + hydrogen chloride (Cl) | -30.8 | -30.1 |
| CC(=O)NC=C=C[SiH3] + methane (C) ⇌ ethane (CC) + O=CNC=C=C[SiH3] | 9.0 | 8.9 |
| NC(F)C(=O)NCC(=O)O + methylamine (CN) ⇌ CNC(=O)CNC(=O)C(N)F + water (O) | -9.0 | -8.2 |
| CC(C)(C)CC(=O)CC(N)=O + hydroxylamine (NO) ⇌ CC(C)(C)CC(CC(N)=O)=NO + water (O) | -11.1 | -9.5 |
| CC(=O)Cn1ccnn1 + chlorine (ClCl) ⇌ CC(=O)C(Cl)n1ccnn1 + hydrogen chloride (Cl) | -24.0 | -23.4 |
| CCc1cccc(S(=O)(=O)NC[N+](=O)[O-])c1 + chlorine (ClCl) ⇌ CCc1cccc(S(=O)(=O)NC(Cl)[N+](=O)[O-])c1 + hydrogen chloride (Cl) | -23.3 | -22.5 |
| CP(C)CCOc1cc[nH]n1 + nitric acid (O[N+](=O)[O-]) ⇌ CP(C)CCOc1n[nH]cc1[N+](=O)[O-] + water (O) | -27.1 | -25.2 |